# Conformers (computed, gas phase, atoms numbered as in the SMILES, hydrogens last, from a machine-learned potential, ±0.4 kJ/mol)

## CP(C)c1cnn([Si](C)(C)CCc2ccnc3ncccc23)n1

conformer: shape | energy above the lowest (kJ/mol)
1: C1-P2-C4-C5 -52°; N6-N7-Si8-C9 179°; N7-Si8-C11-C12 74°; Si8-C11-C12-C13 -50°; C11-C12-C13-C14 111° | 0.00
2: C1-P2-C4-C5 157°; N6-N7-Si8-C9 1°; N7-Si8-C11-C12 59°; Si8-C11-C12-C13 -73°; C11-C12-C13-C14 -69° | 6.05
3: C1-P2-C4-C5 -122°; N6-N7-Si8-C9 -76°; N7-Si8-C11-C12 40°; Si8-C11-C12-C13 50°; C11-C12-C13-C14 -105° | 7.10
4: C1-P2-C4-C5 158°; N6-N7-Si8-C9 -68°; N7-Si8-C11-C12 70°; Si8-C11-C12-C13 -176°; C11-C12-C13-C14 -104° | 9.95
5: C1-P2-C4-C5 -99°; N6-N7-Si8-C9 -167°; N7-Si8-C11-C12 -65°; Si8-C11-C12-C13 70°; C11-C12-C13-C14 -106° | 10.13

## CP(C)c1cnnc([C@H](O)[C@H]2NCC[C@H](/C=N/O)S2)n1

1: C1-P2-C4-C5 53°; N7-C8-C9-O10 -1°; C8-C9-O10-H29 3°; C8-C9-C11-N12 63°; C14-C15-C16-N17 -4°; C9 on C11 equatorial; C16 on C15 axial; hydrogen bond O10-H···N7 1.98 Å | 0.00
2: C1-P2-C4-C5 67°; N7-C8-C9-O10 -108°; C8-C9-O10-H29 -155°; C8-C9-C11-N12 172°; C14-C15-C16-N17 -5°; C9 on C11 equatorial; C16 on C15 axial; hydrogen bond O10-H···N12 2.16 Å | 6.12
3: C1-P2-C4-C5 60°; N7-C8-C9-O10 -177°; C8-C9-O10-H29 -1°; C8-C9-C11-N12 65°; C14-C15-C16-N17 113°; C9 on C11 equatorial; C16 on C15 axial; hydrogen bond O10-H···N20 1.98 Å | 10.77
4: C1-P2-C4-C5 44°; N7-C8-C9-O10 -132°; C8-C9-O10-H29 -96°; C8-C9-C11-N12 75°; C14-C15-C16-N17 2°; C9 on C11 equatorial; C16 on C15 axial; hydrogen bond O10-H···N12 2.17 Å; hydrogen bond N12-H···N20 2.23 Å | 20.46
5: C1-P2-C4-C5 -124°; N7-C8-C9-O10 68°; C8-C9-O10-H29 -152°; C8-C9-C11-N12 171°; C14-C15-C16-N17 112°; C9 on C11 equatorial; C16 on C15 axial; hydrogen bond O10-H···N12 2.14 Å | 20.57

## CP(C)c1cnnc([C@H](O)[C@H]2NCC[C@@H](/C=N/O)S2)n1

1: C1-P2-C4-C5 65°; N7-C8-C9-O10 2°; C8-C9-O10-H29 -2°; C8-C9-C11-N12 -69°; C14-C15-C16-N17 -9°; hydrogen bond O10-H···N7 1.96 Å; hydrogen bond N12-H···N20 2.26 Å | 0.00
2: C1-P2-C4-C5 -160°; N7-C8-C9-O10 -176°; C8-C9-O10-H29 -5°; C8-C9-C11-N12 67°; C14-C15-C16-N17 -5°; hydrogen bond O10-H···N20 1.98 Å | 10.38
3: C1-P2-C4-C5 -56°; N7-C8-C9-O10 -125°; C8-C9-O10-H29 -98°; C8-C9-C11-N12 75°; C14-C15-C16-N17 -121°; C9 on C11 equatorial; C16 on C15 equatorial; hydrogen bond O10-H···N12 2.15 Å; hydrogen bond N12-H···N20 2.17 Å | 10.61
4: C1-P2-C4-C5 -148°; N7-C8-C9-O10 -131°; C8-C9-O10-H29 -97°; C8-C9-C11-N12 75°; C14-C15-C16-N17 2°; C9 on C11 equatorial; C16 on C15 equatorial; hydrogen bond O10-H···N12 2.16 Å; hydrogen bond N12-H···N20 2.22 Å | 14.38

## CP(C)c1cnnc2cnccc12

1: C1-P2-C4-C5 51° | 0.00
2: C1-P2-C4-C5 -127° | 6.92

## CP(C)c1cnncn1

1: C1-P2-C4-C5 -130° | 0.00
2: C1-P2-C4-C5 50° | 10.18

17
CP(C)c1cnncn1 conformer 1, 0.00 kJ/mol
C 0.90 -0.66 1.91
P 1.46 0.10 0.34
C 1.01 1.85 0.69
C -0.02 -0.33 -0.69
C 0.13 -0.96 -1.93
N -0.91 -1.29 -2.69
N -2.13 -1.01 -2.25
C -2.24 -0.42 -1.06
N -1.25 -0.06 -0.24
H -0.12 -0.36 2.15
H 1.57 -0.33 2.71
H 0.96 -1.74 1.84
H 1.68 2.23 1.46
H 1.14 2.45 -0.21
H -0.03 1.93 1.03
H 1.10 -1.20 -2.32
H -3.25 -0.21 -0.73

17
CP(C)c1cnncn1 conformer 2, 10.18 kJ/mol
C -1.13 -0.65 -1.80
P -0.37 -1.41 -0.31
C -1.71 -1.09 0.91
C 0.78 -0.04 0.16
C 0.38 1.31 0.29
N 1.23 2.27 0.63
N 2.50 1.94 0.85
C 2.84 0.66 0.72
N 2.05 -0.36 0.38
H -1.56 0.34 -1.61
H -1.93 -1.31 -2.15
H -0.39 -0.57 -2.59
H -2.53 -1.77 0.68
H -1.35 -1.32 1.91
H -2.08 -0.07 0.89
H -0.64 1.62 0.13
H 3.88 0.44 0.91

## CP(C)c1cnsc1[C@H](O)N1CCCO1

1: C1-P2-C4-C5 -15°; S7-C8-C9-O10 10°; C8-C9-O10-H24 -175°; C8-C9-N11-C12 66° | 0.00
2: C1-P2-C4-C5 -85°; S7-C8-C9-O10 -122°; C8-C9-O10-H24 -58°; C8-C9-N11-C12 -166° | 4.29
3: C1-P2-C4-C5 20°; S7-C8-C9-O10 -124°; C8-C9-O10-H24 -55°; C8-C9-N11-C12 -173° | 5.27
4: C1-P2-C4-C5 0°; S7-C8-C9-O10 -160°; C8-C9-O10-H24 -169°; C8-C9-N11-C12 66°; hydrogen bond O10-H···O15 2.18 Å | 10.64
5: C1-P2-C4-C5 -121°; S7-C8-C9-O10 22°; C8-C9-O10-H24 -171°; C8-C9-N11-C12 65° | 11.72